**Computed bonds broken and formed (gas phase, 298.15 K, bond dissociation enthalpies in kcal/mol, ±0.5 kcal/mol)**

CC1CCC([N+](=O)[O-])C1 + C -> C[N+](=O)[O-] + CC1CCCC1: ΔH 8.8 kcal/mol
  broken: N-C in CC1CCC([N+](=O)[O-])C1 60.8, C-H in C 104.7
  formed: N-C in C[N+](=O)[O-] 60.5, C-H in CC1CCCC1 96.2